**Computed bond dissociation enthalpy by substituent (gas phase, 298.15 K, machine-learned potential, ±0.6 kcal/mol)**

| substituent | molecule | product | bond dissociation enthalpy (kcal/mol) |
| --- | --- | --- | --- |
| tert-butyl | CC(C)(C)c1ccc2cccc(C(=O)O)c2c1 | CC(C)(C)c1[c]cc2cccc(C(=O)O)c2c1 + [H] | 111.4 |
| vinyl | C=Cc1ccc2cccc(C(=O)O)c2c1 | C=Cc1[c]cc2cccc(C(=O)O)c2c1 + [H] | 112.3 |
| acetamido | CC(=O)Nc1ccc2cccc(C(=O)O)c2c1 | CC(=O)Nc1[c]cc2cccc(C(=O)O)c2c1 + [H] | 113.4 |
| acetoxy | CC(=O)Oc1ccc2cccc(C(=O)O)c2c1 | CC(=O)Oc1[c]cc2cccc(C(=O)O)c2c1 + [H] | 114.1 |
| ethynyl | C#Cc1ccc2cccc(C(=O)O)c2c1 | C#Cc1[c]cc2cccc(C(=O)O)c2c1 + [H] | 114.2 |
| methoxycarbonyl | COC(=O)c1ccc2cccc(C(=O)O)c2c1 | COC(=O)c1[c]cc2cccc(C(=O)O)c2c1 + [H] | 114.6 |
| carboxy | O=C(O)c1ccc2cccc(C(=O)O)c2c1 | O=C(O)c1[c]cc2cccc(C(=O)O)c2c1 + [H] | 114.7 |
| nitro | O=C(O)c1cccc2ccc([N+](=O)[O-])cc12 | O=C(O)c1cccc2c[c]c([N+](=O)[O-])cc12 + [H] | 115.7 |

| substituent | molecule | product | bond dissociation enthalpy (kcal/mol) |
| --- | --- | --- | --- |
| propargyl | C#CCCc1cccc(SC)c1 | C#CCCc1[c]c(SC)ccc1 + [H] | 112.0 |
| ethyl | CCCc1cccc(SC)c1 | CCCc1[c]c(SC)ccc1 + [H] | 112.0 |
| allyl | C=CCCc1cccc(SC)c1 | C=CCCc1[c]c(SC)ccc1 + [H] | 112.0 |
| benzyl | CSc1cccc(CCc2ccccc2)c1 | CSc1[c]c(CCc2ccccc2)ccc1 + [H] | 112.0 |
| fluoromethyl | CSc1cccc(CCF)c1 | CSc1[c]c(CCF)ccc1 + [H] | 112.1 |
| carboxymethyl | CSc1cccc(CCC(=O)O)c1 | CSc1[c]c(CCC(=O)O)ccc1 + [H] | 112.6 |
| hydroxy | CSc1cccc(CO)c1 | CSc1[c]c(CO)ccc1 + [H] | 112.9 |
| cyano | CSc1cccc(CC#N)c1 | CSc1[c]c(CC#N)ccc1 + [H] | 113.0 |

| substituent | molecule | product | bond dissociation enthalpy (kcal/mol) |
| --- | --- | --- | --- |
| 4-(trifluoromethyl)phenyl | O=C(O)CC(=O)C(O)c1ccc(C(F)(F)F)cc1 | O=[C]CC(=O)O + O[CH]c1ccc(C(F)(F)F)cc1 | 70.5 |
| chloro | O=C(O)CC(=O)C(O)Cl | O=[C]CC(=O)O + O[CH]Cl | 82.0 |
| carboxymethyl | O=C(O)CC(=O)C(O)CC(=O)O | O=[C]CC(=O)O + O=C(O)C[CH]O | 82.2 |
| difluoromethyl | O=C(O)CC(=O)C(O)C(F)F | O=[C]CC(=O)O + O[CH]C(F)F | 82.6 |
| phenoxy | O=C(O)CC(=O)C(O)Oc1ccccc1 | O=[C]CC(=O)O + O[CH]Oc1ccccc1 | 83.0 |
| H | O=C(O)CC(=O)CO | O=[C]CC(=O)O + [CH2]O | 83.0 |